## Bond lengths and angles of C[C@@H]1[C@H](NO)CN[C@@H]2NCC[C@@]21/N=N/c1nncc(C(N)=O)n1, computed (isolated molecules, atoms numbered as in the SMILES, hydrogens last)

{"bond": "C1-C2", "length_angstrom": 1.526}
{"bond": "C2-C3", "length_angstrom": 1.532}
{"bond": "C3-N4", "length_angstrom": 1.464}
{"bond": "N4-O5", "length_angstrom": 1.441}
{"bond": "C3-C6", "length_angstrom": 1.523}
{"bond": "C6-N7", "length_angstrom": 1.451}
{"bond": "N7-C8", "length_angstrom": 1.453}
{"bond": "C8-N9", "length_angstrom": 1.454}
{"bond": "N9-C10", "length_angstrom": 1.470}
{"bond": "C10-C11", "length_angstrom": 1.526}
{"bond": "C11-C12", "length_angstrom": 1.523}
{"bond": "C12-N13", "length_angstrom": 1.482}
{"bond": "N13=N14", "length_angstrom": 1.241}
{"bond": "N14-C15", "length_angstrom": 1.427}
{"bond": "C15:N16", "length_angstrom": 1.328}
{"bond": "N16:N17", "length_angstrom": 1.333}
{"bond": "N17:C18", "length_angstrom": 1.327}
{"bond": "C18:C19", "length_angstrom": 1.396}
{"bond": "C19-C20", "length_angstrom": 1.506}
{"bond": "C20-N21", "length_angstrom": 1.346}
{"bond": "C20=O22", "length_angstrom": 1.216}
{"bond": "C19:N23", "length_angstrom": 1.323}
{"bond": "C12-C2", "length_angstrom": 1.542}
{"bond": "N23:C15", "length_angstrom": 1.333}
{"bond": "C12-C8", "length_angstrom": 1.551}

{"angle": "C1-C2-C3", "value_degrees": 113.3}
{"angle": "C1-C2-C12", "value_degrees": 112.1}
{"angle": "C3-C2-C12", "value_degrees": 113.5}
{"angle": "C2-C3-N4", "value_degrees": 111.2}
{"angle": "C2-C3-C6", "value_degrees": 109.9}
{"angle": "N4-C3-C6", "value_degrees": 109.4}
{"angle": "C3-N4-O5", "value_degrees": 106.8}
{"angle": "C3-C6-N7", "value_degrees": 113.1}
{"angle": "C6-N7-C8", "value_degrees": 113.1}
{"angle": "N7-C8-N9", "value_degrees": 109.1}
{"angle": "N7-C8-C12", "value_degrees": 114.8}
{"angle": "N9-C8-C12", "value_degrees": 104.4}
{"angle": "C8-N9-C10", "value_degrees": 110.9}
{"angle": "N9-C10-C11", "value_degrees": 104.3}